A relaxed molecule, calculated positions (Å). Atoms in no particular order

{"atoms": ["H", "C", "C", "C", "B", "C", "O", "H", "H", "H", "C", "C", "O", "H", "H", "H", "O", "H", "H"],
 "positions": [[1.29, -2.4, 1.95], [-3.06, 1.02, -0.73], [1.43, -0.4, 0.2], [-1.66, 0.61, -0.86], [2.39, -1.57, 0.57], [-0.6, 1.69, -0.84], [-4.0, 0.44, -1.24], [0.25, 1.53, -1.49], [-0.17, -0.94, 1.45], [-1.47, -0.27, -1.45], [0.2, -0.24, 0.71], [-0.76, 0.83, 0.36], [3.57, -1.64, -0.1], [-0.94, 2.71, -0.78], [-3.22, 1.93, -0.12], [4.1, -2.39, 0.19], [2.13, -2.52, 1.51], [1.78, 0.33, -0.53], [-1.27, 1.28, 1.2]]}

Bonds of each atom but hydrogen, with their lengths:
C2: C4 1.46, O7 1.22, H15 1.11
C3: B5 1.56, C11 1.34, H18 1.09
C4: C2 1.46, C6 1.51, H10 1.08, C12 1.53
B5: C3 1.56, O13 1.36, O17 1.36
C6: C4 1.51, H8 1.08, C12 1.48, H14 1.08
O7: C2 1.22
C11: C3 1.34, H9 1.08, C12 1.48
C12: C4 1.53, C6 1.48, C11 1.48, H19 1.08
O13: B5 1.36, H16 0.96
O17: H1 0.96, B5 1.36

Double bonds: C2=O7, C3=C11

SMILES: O=C[C@H]1C[C@@H]1/C=C/B(O)O

Atoms in the order of the SMILES: O7, C2, C4, C6, C12, C11, C3, B5, O17, O13